# Calculated torsional energies of C[Si](C)(C)C=S (isolated molecules, the rest relaxed at each angle, atoms numbered as in the SMILES, hydrogens last, from a machine-learned potential, ±0.4 kJ/mol)

C1-Si2-C5-S6 angle (degrees)	torsional energy (kJ/mol)
0	0
30	1
60	1
90	1
120	0
150	1
180	1
210	1
240	0
270	1
300	1
330	1